**Bond dissociation enthalpies of CC#CC(=O)CCC=O (calculated, isolated molecules, 298.15 K, ±0.5 kcal/mol)**

bond: radicals formed | bond dissociation enthalpy (kcal/mol)
C-C: [CH3] + [C]#CC(=O)CCC=O | 126.3
C-C: [C]#CC + O=[C]CCC=O | 117.0
C-H: CC#CC(=O)[CH]CC=O + [H] | 92.7
C-H: CC#CC(=O)C[CH]C=O + [H] | 91.9
C-H: [CH2]C#CC(=O)CCC=O + [H] | 90.4
C-H: CC#CC(=O)CC[C]=O + [H] | 90.1
C-C: [CH2]CC(=O)C#CC + [CH]=O | 84.5
C-C: CC#C[C]=O + [CH2]CC=O | 83.9
C-C: [CH2]C(=O)C#CC + [CH2]C=O | 78.2